Computed geometry (gas phase, Å, at the energy minimum):

C#CCO/C=C\C1CC1, C8H10O

Rotational constants (GHz): 5.531, 0.630, 0.608

19
C#CCO/C=C\C1CC1 C8H10O
C 3.6951 -2.1325 0.6638
C 3.2536 -1.0423 0.4034
C 2.7106 0.2792 0.0754
O 1.3150 0.3741 0.2969
C 0.5629 -0.4151 -0.5322
C -0.7609 -0.2838 -0.6031
C -1.5520 0.6951 0.1580
C -2.9238 0.3020 0.6485
C -2.7887 1.2844 -0.4750
H 4.0841 -3.0913 0.9009
H 3.1631 1.0326 0.7149
H 2.9471 0.5238 -0.9632
H 1.1052 -1.1613 -1.0985
H -1.2857 -0.9591 -1.2668
H -0.9820 1.3486 0.8007
H -3.2633 -0.6945 0.4084
H -3.2354 0.6702 1.6136
H -3.0077 2.3218 -0.2750
H -3.0370 0.9481 -1.4706

COC/N=C/CCc1ccccc1, C11H15NO

Rotational constants (GHz): 1.073, 0.563, 0.457

28
COC/N=C/CCc1ccccc1 C11H15NO
C -2.7413 0.6569 -0.1432
O -2.4291 2.0283 -0.3149
C -1.5545 2.2438 -1.3926
N -0.1409 2.0438 -1.1411
C 0.2431 1.8798 0.0559
C 1.6860 1.6681 0.3881
C 1.8845 0.4402 1.2867
C 1.2897 -0.8134 0.6999
C 0.2527 -1.4827 1.3463
C -0.3180 -2.6256 0.7923
C 0.1421 -3.1120 -0.4246
C 1.1774 -2.4515 -1.0805
C 1.7448 -1.3138 -0.5216
H -3.2845 0.2754 -1.0118
H -1.8462 0.0491 0.0067
H -3.3755 0.5829 0.7357
H -1.6849 3.2798 -1.7027
H -1.8239 1.5931 -2.2295
H -0.4681 1.8755 0.8874
H 2.0664 2.5495 0.9111
H 2.2417 1.5693 -0.5432
H 2.9532 0.3009 1.4591
H 1.4295 0.6260 2.2613
H -0.1123 -1.1054 2.2935
H -1.1197 -3.1323 1.3113
H -0.2992 -3.9976 -0.8593
H 1.5413 -2.8230 -2.0280
H 2.5457 -0.8051 -1.0426

CN(C)CN(C)[N+](=O)[O-], C4H11N3O2

Rotational constants (GHz): 2.677, 1.244, 0.960

20
CN(C)CN(C)[N+](=O)[O-] C4H11N3O2
C 0.0081 1.6559 -1.1060
N 0.8636 1.1449 -0.0519
C 1.9936 0.4104 -0.5981
C 0.1410 0.4106 0.9398
N -0.5759 -0.7893 0.4537
C -2.0201 -0.7715 0.3020
N -0.0485 -2.0096 0.7829
O 1.1346 -2.0508 1.0917
O -0.7998 -2.9725 0.7105
H 0.5934 2.3006 -1.7586
H -0.7961 2.2507 -0.6724
H -0.4327 0.8588 -1.7211
H 1.6834 -0.4666 -1.1808
H 2.6362 0.0709 0.2097
H 2.5607 1.0746 -1.2476
H 0.8267 0.0868 1.7165
H -0.6230 1.0603 1.3660
H -2.2937 0.2431 0.0291
H -2.3223 -1.4500 -0.4887
H -2.5294 -1.0573 1.2234